## Geometry and vibrations (computed, isolated molecules, Å, at the energy minimum)

### O=S(=O)(O)OCc1ccc(C(F)(F)F)cc1, C8H7F3O4S

Harmonic vibrations (cm^-1): 7, 36, 47, 56, 98, 145, 176, 227, 255, 304, 326, 352, 392, 407, 410, 420, 466, 504, 542, 566, 584, 589, 603, 644, 656, 748, 779, 792, 836, 864, 875, 884, 983, 999, 1003, 1018, 1041, 1091, 1132, 1184, 1189, 1207, 1213, 1230, 1246, 1275, 1338, 1354, 1357, 1402, 1451, 1478, 1505, 1560, 1630, 1670, 3096, 3159, 3190, 3194, 3214, 3215, 3744
Zero-point energy: 97.1 kcal/mol
Entropy at 298.15 K (vibrations below 60 cm^-1 counted as 60): 502.5 J/(mol K)
Rotational constants (GHz): 1.236, 0.218, 0.213

23
O=S(=O)(O)OCc1ccc(C(F)(F)F)cc1 C8H7F3O4S
C 1.1431 1.4608 1.5249
C 1.1493 -0.8091 0.4581
S -1.1966 1.5372 2.6325
H -0.7995 0.5148 -2.6049
H 2.1562 1.2965 1.8792
C -0.2538 -2.1246 -2.7902
O -1.3726 2.6237 1.7338
C 0.7956 -1.6772 -0.5636
H -0.1762 2.0591 -0.7661
C 0.0918 -1.1936 -1.6633
F -1.3551 -1.7339 -3.4373
O 0.3363 1.1898 2.7019
H 1.6826 -1.1809 1.3224
H 1.0104 2.5031 1.2470
H -1.7169 0.3008 1.0194
C -0.2533 0.1494 -1.7478
H 1.0540 -2.7244 -0.5064
O -1.6504 1.5562 3.9616
F 0.7330 -2.1827 -3.6944
O -1.8232 0.2500 1.9798
F -0.4614 -3.3711 -2.3573
C 0.8042 0.5411 0.3887
C 0.1022 1.0151 -0.7179

### C=Cc1cc2ccc(OC)cc2o1, C11H10O2

Harmonic vibrations (cm^-1): 80, 83, 135, 137, 217, 234, 255, 291, 346, 370, 444, 445, 476, 547, 572, 600, 639, 682, 729, 755, 777, 808, 833, 838, 857, 926, 948, 961, 980, 1007, 1041, 1073, 1132, 1150, 1183, 1186, 1227, 1240, 1298, 1315, 1334, 1348, 1383, 1439, 1472, 1480, 1506, 1518, 1533, 1590, 1639, 1670, 1690, 3021, 3089, 3160, 3163, 3184, 3194, 3212, 3235, 3256, 3260
Zero-point energy: 114.6 kcal/mol
Entropy at 298.15 K (vibrations below 60 cm^-1 counted as 60): 429.0 J/(mol K)
Rotational constants (GHz): 1.997, 0.459, 0.374

23
C=Cc1cc2ccc(OC)cc2o1 C11H10O2
H -0.5976 -2.4416 3.7193
C -0.2535 -1.4674 3.3981
H 1.0080 3.4574 -3.5451
H 0.5182 0.4068 3.9817
O 0.3410 1.6337 -3.0433
C -0.2991 -1.2472 1.9733
C -0.4211 -0.5065 -2.5096
C 0.0862 0.7286 -2.0612
O 0.1202 -0.0231 1.5029
H -0.5636 -0.6329 -3.5727
C 0.1727 -0.5682 4.2922
H -1.0632 -3.0618 1.0638
C -0.6954 -2.0563 0.9548
H 0.6866 1.9064 -0.3312
H 0.1685 3.4058 -1.9795
C 0.2999 0.9746 -0.7102
C -0.7249 -1.5196 -1.6236
H 1.8220 2.7598 -2.1276
C 0.8645 2.8821 -2.6370
H 0.1810 -0.8000 5.3460
C -0.5199 -1.3023 -0.2551
H -1.1131 -2.4607 -1.9862
C -0.0177 -0.0678 0.1504

### C=C(c1nsc(CC)n1)C(C)C, C9H14N2S

Harmonic vibrations (cm^-1): 26, 42, 72, 111, 140, 165, 209, 232, 274, 281, 288, 334, 353, 356, 408, 468, 554, 585, 626, 646, 709, 716, 799, 808, 827, 858, 934, 938, 948, 971, 978, 996, 1078, 1093, 1122, 1136, 1168, 1189, 1223, 1300, 1338, 1345, 1373, 1394, 1404, 1414, 1416, 1433, 1475, 1489, 1496, 1500, 1505, 1514, 1514, 1522, 1546, 1676, 3032, 3034, 3050, 3050, 3054, 3097, 3104, 3110, 3117, 3128, 3131, 3142, 3168, 3262
Zero-point energy: 136.9 kcal/mol
Entropy at 298.15 K (vibrations below 60 cm^-1 counted as 60): 471.1 J/(mol K)
Rotational constants (GHz): 1.728, 0.456, 0.385

26
C=C(c1nsc(CC)n1)C(C)C C9H14N2S
H 3.3100 2.0558 -1.3237
H 4.4918 0.4108 0.1730
H -0.1057 -0.0079 2.2322
N -1.3714 -0.1792 0.1344
C 0.8738 0.1705 1.8156
N 0.0478 -0.1634 -1.6945
C 2.3790 1.8761 -0.7860
C -0.1072 -0.0506 -0.3883
H 3.5770 -0.7122 1.1843
H -4.1725 -0.7152 -1.6009
C -3.9653 -1.8223 0.2487
C -3.6850 -0.6076 -0.6318
C -2.2189 -0.4019 -0.8319
H 2.4592 -0.2426 -1.0154
H 3.5674 1.0190 1.5382
C 1.0520 0.1934 0.4891
H -3.6111 -2.7347 -0.2284
H 1.6981 0.3266 2.4947
H -3.4571 -1.7179 1.2042
C 2.3732 0.4665 -0.1890
H -5.0339 -1.9221 0.4295
S -1.4308 -0.4468 -2.3543
C 3.5678 0.2805 0.7353
H 1.5526 2.0149 -1.4798
H -4.0860 0.2923 -0.1643
H 2.2949 2.6182 0.0091

### O=C(C[C@H]1CO1)[C@H](O)Oc1ccccc1, C11H12O4

Harmonic vibrations (cm^-1): 16, 41, 46, 72, 87, 118, 160, 208, 239, 309, 329, 361, 367, 419, 456, 469, 512, 561, 600, 611, 631, 703, 748, 766, 791, 832, 838, 866, 905, 918, 946, 964, 979, 998, 1016, 1044, 1061, 1083, 1101, 1106, 1142, 1163, 1170, 1175, 1192, 1201, 1261, 1264, 1284, 1300, 1324, 1337, 1360, 1393, 1443, 1469, 1476, 1495, 1533, 1533, 1640, 1651, 1783, 3071, 3072, 3117, 3131, 3146, 3184, 3192, 3204, 3212, 3216, 3222, 3722
Zero-point energy: 134.9 kcal/mol
Entropy at 298.15 K (vibrations below 60 cm^-1 counted as 60): 493.6 J/(mol K)
Rotational constants (GHz): 0.974, 0.358, 0.309

27
O=C(C[C@H]1CO1)[C@H](O)Oc1ccccc1 C11H12O4
H 1.1167 -0.9904 -1.6810
C -3.7163 0.0075 0.0219
C -1.4280 -0.3293 0.6731
C 2.8642 0.2158 -1.5078
H -2.4078 -1.4758 -0.8381
O -0.2835 -1.0579 0.4609
O 2.1477 1.4189 -1.2159
O 2.7206 -2.0678 0.8375
C -1.5319 0.6880 1.6151
C -3.8326 1.0388 0.9501
C 2.1149 -1.0667 -1.2522
H 0.9738 0.5331 0.7680
H 2.6501 -1.9037 -1.6975
C -2.7402 1.3705 1.7391
C 0.9187 -0.5345 0.9903
H 3.1961 1.7794 -3.0286
H 1.6126 0.8580 -3.1948
H -0.7037 0.9301 2.2629
H 3.8976 0.2331 -1.1798
H -4.5592 -0.2634 -0.5981
C 2.0023 -1.3077 0.2297
H 1.5815 -1.5262 2.4625
C 2.4633 1.1226 -2.5799
O 1.0511 -0.7255 2.3486
H -2.8228 2.1594 2.4732
H -4.7668 1.5694 1.0610
C -2.5183 -0.6759 -0.1202

### O=C(C[C@H]1CO1)[C@@H](O)Oc1ccccc1, C11H12O4

Harmonic vibrations (cm^-1): 25, 40, 58, 74, 79, 121, 154, 205, 242, 321, 328, 364, 374, 419, 468, 501, 518, 528, 593, 605, 627, 686, 704, 766, 788, 827, 839, 864, 887, 911, 957, 966, 981, 999, 1016, 1044, 1058, 1096, 1104, 1109, 1150, 1167, 1171, 1186, 1195, 1212, 1245, 1264, 1291, 1306, 1322, 1332, 1360, 1395, 1438, 1462, 1478, 1494, 1532, 1535, 1640, 1650, 1785, 3053, 3057, 3116, 3116, 3152, 3185, 3192, 3202, 3212, 3213, 3222, 3708
Zero-point energy: 134.8 kcal/mol
Entropy at 298.15 K (vibrations below 60 cm^-1 counted as 60): 493.6 J/(mol K)
Rotational constants (GHz): 0.939, 0.385, 0.322

27
O=C(C[C@H]1CO1)[C@@H](O)Oc1ccccc1 C11H12O4
C -0.7458 1.2790 2.0319
H -1.8510 0.3986 -1.7737
C -0.6257 -0.3456 -3.3755
H 0.8020 -1.0907 1.1607
C 0.6618 -0.5347 -3.8587
O -1.2555 2.2242 2.5858
H -1.4646 -0.0215 0.4395
C 1.7485 -0.1531 -3.0763
C 0.2514 0.5803 -1.3456
H -1.4769 -0.6253 -3.9799
C -0.8451 0.2185 -2.1206
O 0.1475 1.1337 -0.0925
H 1.2434 0.8863 2.5978
C -1.0982 1.0003 0.5670
H 0.7652 -3.0918 2.6618
H -2.0844 2.6034 0.7658
H 0.2693 -2.0283 4.0771
H 0.0283 0.3716 3.7690
C 1.5477 0.4016 -1.8208
C 0.3434 -0.9927 2.1377
H 0.8189 -0.9680 -4.8355
H 2.7562 -0.2906 -3.4418
O -2.0556 1.8822 0.1209
C 0.2741 0.3944 2.7085
H 2.3785 0.7019 -1.1983
C 0.3197 -2.1677 3.0047
O -0.8530 -1.7661 2.2912

### COC[C@H]1C(=O)NC(=O)[C@H]1C1CC1, C9H13NO3

Harmonic vibrations (cm^-1): 38, 56, 72, 118, 130, 143, 155, 220, 249, 277, 302, 337, 386, 428, 514, 566, 635, 638, 669, 710, 770, 792, 819, 839, 889, 904, 925, 972, 1007, 1015, 1054, 1067, 1077, 1116, 1146, 1168, 1186, 1188, 1202, 1213, 1229, 1234, 1243, 1282, 1288, 1326, 1341, 1362, 1377, 1417, 1437, 1477, 1481, 1501, 1509, 1520, 1525, 1801, 1843, 2997, 3003, 3025, 3043, 3061, 3097, 3141, 3147, 3154, 3190, 3229, 3246, 3624
Zero-point energy: 136.0 kcal/mol
Entropy at 298.15 K (vibrations below 60 cm^-1 counted as 60): 468.0 J/(mol K)
Rotational constants (GHz): 0.986, 0.715, 0.543

26
COC[C@H]1C(=O)NC(=O)[C@H]1C1CC1 C9H13NO3
C -1.2943 -0.4657 0.1241
N -0.3448 -2.1916 1.3879
C 0.4133 -1.0794 1.7205
C 0.8170 -0.9990 -2.8065
C -0.2947 0.1354 1.1315
H 1.7700 -1.5181 -2.8332
H 0.1112 -1.5011 -3.4736
H 0.5081 3.2377 -0.2324
C -0.8743 -0.3603 -1.3303
H -2.2904 -0.0363 0.2214
H -0.7768 0.6919 -1.6198
H 0.8865 2.0962 2.6325
O 1.4130 -1.1022 2.3898
C 1.1996 2.1843 1.6031
H 2.2204 2.5049 1.4674
H -0.1087 -3.1209 1.6963
C 0.1791 2.6186 0.5878
H 1.3115 0.8671 -0.1612
H 0.9556 0.0308 -3.1495
C 0.6490 1.1887 0.6289
O -2.1291 -2.7642 0.0554
C -1.3602 -1.9431 0.4877
O 0.3589 -1.0285 -1.4727
H -0.8612 0.5602 1.9669
H -0.8222 2.8248 0.9383
H -1.6366 -0.8306 -1.9604